# Computed electron affinities of radicals (isolated molecules, 298.15 K, from a machine-learned potential, ±0.5 kcal/mol)

radical	anion	electron affinity (kcal/mol)
[NH]CCc1cccc(O)c1	[NH-]CCc1cccc(O)c1	25.6
NCCc1cccc([O])c1	NCCc1cccc([O-])c1	54.8